Heats of reaction (computed, gas phase, 298.15 K, machine-learned potential, ±0.02 eV):

reaction,reaction enthalpy (eV)
O=C(O)C=CCC1CC1 + [H][H] = O=C(O)CCCC1CC1,-1.188
O=C(O)C=CCC1CC1 + [H][H] = CCCCC=CC(=O)O,-1.560
O=C(O)C=CCC1CC1 + Br = O=C(O)CC(Br)CC1CC1,-0.698
O=C(O)C=CCC1CC1 + CO = COC(=O)C=CCC1CC1 + O,-0.213
O=C(O)C=CC[N+](=O)[O-] + C = CC=CC[N+](=O)[O-] + O=CO,0.331
O=C(O)C=CC[N+](=O)[O-] + C=CC=C = O=C(O)C1CC=CCC1C[N+](=O)[O-],-1.799
O=C(O)C=CC[N+](=O)[O-] + Br = O=C(O)CC(Br)C[N+](=O)[O-],-0.690
O=C(O)C=CC[N+](=O)[O-] + 3 [H][H] = NCC=CC(=O)O + 2 O,-4.588
O=C(O)CC=CCCl + ClCl = O=C(O)CC=CC(Cl)Cl + Cl,-1.149
O=C(O)CC=CCCl + CN = CNC(=O)CC=CCCl + O,-0.279
O=C(O)CC=CCCl + Br = O=C(O)CC(Br)CCCl,-0.776
O=C(O)CC=CCCl + C=CC=C = O=C(O)CC1CC=CCC1CCl,-1.738
O=CC=CCBr + Cl = O=CCC(Cl)CBr,-0.541
O=CC=CCBr + CO = COC(O)C=CCBr,-0.380
O=CC=CCBr + CN = CN=CC=CCBr + O,-0.277
O=CC=CCBr + C#N = N#CC(O)C=CCBr,-0.420
O=CC=CCC1CC1 + C#N = N#CC(O)C=CCC1CC1,-0.399
O=CC=CCC1CC1 + CO = COC(O)C=CCC1CC1,-0.306
O=CC=CCC1CC1 + [H][H] = CC(C)CC=CC=O,-1.642
O=CC=CCC1CC1 + CN = CN=CC=CCC1CC1 + O,-0.220
O=CC=CC[N+](=O)[O-] + [H][H] = O=[N+]([O-])CC=CCO,-0.704
O=CC=CC[N+](=O)[O-] + O = O=CCC(O)C[N+](=O)[O-],-0.508
O=CC=CC[N+](=O)[O-] + Br = O=CC(Br)CC[N+](=O)[O-],-0.660
O=CC=CC[N+](=O)[O-] + C=CC=C = O=CC1CC=CCC1C[N+](=O)[O-],-1.734
O=CCC=CC(=O)O + O = O=CCC(O)CC(=O)O,-0.549
O=CCC=CC(=O)O + ClCl = O=CC(Cl)C=CC(=O)O + Cl,-1.135
O=CCC=CC(=O)O + CO = COC(=O)C=CCC=O + O,-0.220
O=CCC=CC(=O)O + O = O=CCCC(O)C(=O)O,-0.492
O=CCC=CC1CC1 + [H][H] = CC(C)C=CCC=O,-1.632
O=CCC=CC1CC1 + [H][H] = OCCC=CC1CC1,-0.815
O=CCC=CC1CC1 + Cl = O=CCCC(Cl)C1CC1,-0.778
O=CCC=CC1CC1 + Br = O=CCC(Br)CC1CC1,-0.778